Calculated bond dissociation enthalpy by substituent (gas phase, 298.15 K, ±0.5 kcal/mol)

substituent: molecule; product; bond dissociation enthalpy (kcal/mol)
methyl: Cc1cccc(NC(=O)CN)c1; Cc1cccc([N]C(=O)CN)c1 + [H]; 97.9
dimethylamino: CN(C)c1cccc(NC(=O)CN)c1; CN(C)c1cccc([N]C(=O)CN)c1 + [H]; 98.1
ethyl: CCc1cccc(NC(=O)CN)c1; CCc1cccc([N]C(=O)CN)c1 + [H]; 98.0
fluoro: NCC(=O)Nc1cccc(F)c1; NCC(=O)[N]c1cccc(F)c1 + [H]; 99.4
carboxy: NCC(=O)Nc1cccc(C(=O)O)c1; NCC(=O)[N]c1cccc(C(=O)O)c1 + [H]; 100.0

hydroxymethyl: CC(C)(C)c1cccc(CO)n1; CC(C)(C)c1c[c]cc(CO)n1 + [H]; 111.9
tert-butyl: CC(C)(C)c1cccc(C(C)(C)C)n1; CC(C)(C)c1c[c]cc(C(C)(C)C)n1 + [H]; 111.3
ethynyl: C#Cc1cccc(C(C)(C)C)n1; C#Cc1c[c]cc(C(C)(C)C)n1 + [H]; 112.0
methoxycarbonyl: COC(=O)c1cccc(C(C)(C)C)n1; COC(=O)c1c[c]cc(C(C)(C)C)n1 + [H]; 112.0
fluoro: CC(C)(C)c1cccc(F)n1; CC(C)(C)c1c[c]cc(F)n1 + [H]; 112.5

4-pyridyl: O=C(CBr)OCc1ccncc1; O=[C]OCc1ccncc1 + [CH2]Br; 89.6
cyclopropyl: O=C(CBr)OCC1CC1; O=[C]OCC1CC1 + [CH2]Br; 89.0
chloro: O=C(CBr)OCCl; O=[C]OCCl + [CH2]Br; 89.6
methoxy: COCOC(=O)CBr; COCO[C]=O + [CH2]Br; 88.3
cyano: N#CCOC(=O)CBr; N#CCO[C]=O + [CH2]Br; 90.6